Proton affinities, calculated (gas phase, 298.15 K, from a machine-learned potential, ±0.02 eV)

C=CC(O)C(=O)OCCl:

{"ion_formed": "C=CC(O)C(=[OH+])OCCl", "atom": "O", "proton_affinity_ev": 8.529}
{"ion_formed": "C=CC([OH2+])C(=O)OCCl", "atom": "O", "proton_affinity_ev": 8.236}
{"ion_formed": "C=CC(O)C(=O)[OH+]CCl", "atom": "O", "proton_affinity_ev": 7.725}

C#CCC=CS:

{"ion_formed": "C#CCC=C[SH2+]", "atom": "S", "proton_affinity_ev": 8.166}

COC(=O)OCc1ccncc1:

{"ion_formed": "COC(=O)OCc1cc[nH+]cc1", "atom": "N", "proton_affinity_ev": 9.788}
{"ion_formed": "COC(=[OH+])OCc1ccncc1", "atom": "O", "proton_affinity_ev": 8.582}
{"ion_formed": "COC(=O)[OH+]Cc1ccncc1", "atom": "O", "proton_affinity_ev": 7.721}
{"ion_formed": "C[OH+]C(=O)OCc1ccncc1", "atom": "O", "proton_affinity_ev": 7.620}

CN(C)C(=S)CCN:

{"ion_formed": "CN(C)C(=S)CC[NH3+]", "atom": "N", "proton_affinity_ev": 10.107}